# Computed enthalpies of homolysis of NCS(=O)(=O)NCCc1ccccc1 (gas phase, 298.15 K, machine-learned potential, ±0.03 eV)

| bond | radicals formed | enthalpy of homolysis (eV) |
| --- | --- | --- |
| C-N | amino radical, [NH2] + [CH2]S(=O)(=O)NCCc1ccccc1 | 3.926 |
| C-S | [CH2]N + O=[S](=O)NCCc1ccccc1 | 3.012 |
| N-S | NC[S](=O)=O + [NH]CCc1ccccc1 | 3.231 |
| C-N | [NH]S(=O)(=O)CN + [CH2]Cc1ccccc1 | 3.951 |
| C-C | [CH2]NS(=O)(=O)CN + benzyl radical, [CH2]c1ccccc1 | 3.265 |
| C-C | [CH2]CNS(=O)(=O)CN + phenyl radical, [c]1ccccc1 | 4.558 |
| N-H | [NH]CS(=O)(=O)NCCc1ccccc1 + hydrogen atom, [H] | 4.477 |
| C-H | N[CH]S(=O)(=O)NCCc1ccccc1 + hydrogen atom, [H] | 4.038 |
| N-H | NCS(=O)(=O)[N]CCc1ccccc1 + hydrogen atom, [H] | 4.387 |
| C-H | NCS(=O)(=O)N[CH]Cc1ccccc1 + hydrogen atom, [H] | 4.125 |
| C-H | NCS(=O)(=O)NC[CH]c1ccccc1 + hydrogen atom, [H] | 3.904 |
| C-H | NCS(=O)(=O)NCCc1[c]cccc1 + hydrogen atom, [H] | 4.894 |
| C-H | NCS(=O)(=O)NCCc1c[c]ccc1 + hydrogen atom, [H] | 4.891 |
| C-H | NCS(=O)(=O)NCCc1cc[c]cc1 + hydrogen atom, [H] | 4.898 |